Calculated conformers of O=C1OC[C@H](CF)[C@@H]1Oc1ccccc1 (gas phase, atoms numbered as in the SMILES, hydrogens last, machine-learned potential, ±0.4 kJ/mol):

conformer: shape | energy above the lowest (kJ/mol)
1: C4-C5-C6-F7 64°; C5-C8-O9-C10 153°; C8-O9-C10-C11 24° | 0.00
2: C4-C5-C6-F7 63°; C5-C8-O9-C10 163°; C8-O9-C10-C11 16° | 0.52
3: C4-C5-C6-F7 63°; C5-C8-O9-C10 80°; C8-O9-C10-C11 178° | 1.50
4: C4-C5-C6-F7 -53°; C5-C8-O9-C10 154°; C8-O9-C10-C11 22° | 6.38